**Tautomers, computed (isolated molecules, 298.15 K, ±0.3 kcal/mol)**

| tautomer A | tautomer B | ΔH (A to B) (kcal/mol) | ΔG (A to B) (kcal/mol) |
| --- | --- | --- | --- |
| N=CCB(O)O | NC=CB(O)O | 0.6 | 0.6 |